**Acidities, computed (isolated molecules, 298.15 K, ±0.02 eV)**

CC(C)(C)c1cccc(CO)n1:

ion formed: atom, deprotonation enthalpy (eV)
- CC(C)(C)c1cccc(C[O-])n1: O, 16.049

N#Cc1[nH]nc2nccnc12:

- N#Cc1[n-]nc2nccnc12: N, 13.768

N#CCCCOC=O:

- N#C[CH-]CCOC=O: C, 15.925

C=CCNC(C(=O)O)N(C)C:

- C=CCNC(C(=O)[O-])N(C)C: O, 14.707
- C=CCN[C-](C(=O)O)N(C)C: C, 15.851